Calculated conformers (isolated molecules, atoms numbered as in the SMILES, hydrogens last, machine-learned potential, ±0.4 kJ/mol):

C=C[C@@H](/N=C\c1cccc2ncccc12)Oc1nnn[nH]1:

{"conformer": "1", "shape": "C1-C2-C3-N4 130°; C2-C3-N4-C5 -114°; N4-C5-C6-C7 62°; C2-C3-O16-C17 173°; C3-O16-C17-N18 -10°", "relative_energy_kj_per_mol": 0.0}
{"conformer": "2", "shape": "C1-C2-C3-N4 119°; C2-C3-N4-C5 -78°; N4-C5-C6-C7 113°; C2-C3-O16-C17 171°; C3-O16-C17-N18 -9°", "relative_energy_kj_per_mol": 0.6}
{"conformer": "3", "shape": "C1-C2-C3-N4 10°; C2-C3-N4-C5 -113°; N4-C5-C6-C7 59°; C2-C3-O16-C17 169°; C3-O16-C17-N18 -9°", "relative_energy_kj_per_mol": 1.1}

COC(=O)c1ccc2ncc(SC)cc2c1:

{"conformer": "1", "shape": "C1-O2-C3-O4 0°; O2-C3-C5-C6 -2°; C10-C11-S12-C13 179°", "relative_energy_kj_per_mol": 0.0}
{"conformer": "2", "shape": "C1-O2-C3-O4 0°; O2-C3-C5-C6 -177°; C10-C11-S12-C13 -180°", "relative_energy_kj_per_mol": 0.4}
{"conformer": "3", "shape": "C1-O2-C3-O4 0°; O2-C3-C5-C6 -180°; C10-C11-S12-C13 -12°", "relative_energy_kj_per_mol": 5.3}
{"conformer": "4", "shape": "C1-O2-C3-O4 0°; O2-C3-C5-C6 179°; C10-C11-S12-C13 48°", "relative_energy_kj_per_mol": 5.7}
{"conformer": "5", "shape": "C1-O2-C3-O4 0°; O2-C3-C5-C6 0°; C10-C11-S12-C13 -51°", "relative_energy_kj_per_mol": 5.9}

CC(C)c1cc(C(=O)CC(C)(C)C)cnn1:

{"conformer": "1", "shape": "C1-C2-C4-C5 -119°; C5-C6-C7-O8 0°; C6-C7-C9-C10 180°; C7-C9-C10-C11 62°", "relative_energy_kj_per_mol": 0.0}
{"conformer": "2", "shape": "C1-C2-C4-C5 63°; C5-C6-C7-O8 1°; C6-C7-C9-C10 180°; C7-C9-C10-C11 -61°", "relative_energy_kj_per_mol": 0.5}
{"conformer": "3", "shape": "C1-C2-C4-C5 -120°; C5-C6-C7-O8 8°; C6-C7-C9-C10 95°; C7-C9-C10-C11 -61°", "relative_energy_kj_per_mol": 0.5}
{"conformer": "4", "shape": "C1-C2-C4-C5 66°; C5-C6-C7-O8 12°; C6-C7-C9-C10 93°; C7-C9-C10-C11 62°", "relative_energy_kj_per_mol": 1.0}
{"conformer": "5", "shape": "C1-C2-C4-C5 -123°; C5-C6-C7-O8 175°; C6-C7-C9-C10 -176°; C7-C9-C10-C11 178°", "relative_energy_kj_per_mol": 2.4}

NC(=O)NN(B(O)O)c1nc(O)oc1C(=O)c1cnncn1:

{"conformer": "1", "shape": "H23-N1-C2-O3 160°; N1-C2-N4-N5 166°; C2-N4-N5-B6 89°; N4-N5-B6-O7 13°; N5-B6-O7-H26 -178°; hydrogen bond N4-H···O16 1.89 Å; hydrogen bond O8-H···N10 1.91 Å", "relative_energy_kj_per_mol": 0.0}
{"conformer": "2", "shape": "H23-N1-C2-O3 10°; N1-C2-N4-N5 -167°; C2-N4-N5-B6 68°; N4-N5-B6-O7 13°; N5-B6-O7-H26 -178°; hydrogen bond O8-H···N10 1.90 Å", "relative_energy_kj_per_mol": 5.0}
{"conformer": "3", "shape": "H23-N1-C2-O3 -154°; N1-C2-N4-N5 -21°; C2-N4-N5-B6 115°; N4-N5-B6-O7 171°; N5-B6-O7-H26 176°", "relative_energy_kj_per_mol": 9.9}
{"conformer": "4", "shape": "H23-N1-C2-O3 -151°; N1-C2-N4-N5 -19°; C2-N4-N5-B6 117°; N4-N5-B6-O7 169°; N5-B6-O7-H26 176°", "relative_energy_kj_per_mol": 14.2}
{"conformer": "5", "shape": "H23-N1-C2-O3 -12°; N1-C2-N4-N5 29°; C2-N4-N5-B6 69°; N4-N5-B6-O7 7°; N5-B6-O7-H26 -176°; hydrogen bond N1-H···N10 2.22 Å", "relative_energy_kj_per_mol": 41.1}

O=C(NCc1ccccc1)c1cccc(S)c1:

{"conformer": "1", "shape": "O1-C2-N3-C4 6°; C2-N3-C4-C5 91°; N3-C4-C5-C6 104°; O1-C2-C11-C12 158°; C14-C15-S16-H29 -176°", "relative_energy_kj_per_mol": 0.0}
{"conformer": "2", "shape": "O1-C2-N3-C4 6°; C2-N3-C4-C5 97°; N3-C4-C5-C6 112°; O1-C2-C11-C12 -155°; C14-C15-S16-H29 -180°", "relative_energy_kj_per_mol": 1.1}
{"conformer": "3", "shape": "O1-C2-N3-C4 4°; C2-N3-C4-C5 93°; N3-C4-C5-C6 108°; O1-C2-C11-C12 -24°; C14-C15-S16-H29 6°", "relative_energy_kj_per_mol": 1.4}
{"conformer": "4", "shape": "O1-C2-N3-C4 7°; C2-N3-C4-C5 89°; N3-C4-C5-C6 105°; O1-C2-C11-C12 -28°; C14-C15-S16-H29 178°", "relative_energy_kj_per_mol": 2.1}
{"conformer": "5", "shape": "O1-C2-N3-C4 4°; C2-N3-C4-C5 -176°; N3-C4-C5-C6 80°; O1-C2-C11-C12 159°; C14-C15-S16-H29 -177°", "relative_energy_kj_per_mol": 2.2}

CC[C@@H](O)[S@](C)=O:

{"conformer": "1", "shape": "C1-C2-C3-O4 68°; C2-C3-O4-H14 165°; C2-C3-S5-C6 -54°; hydrogen bond O4-H···O7 2.06 Å", "relative_energy_kj_per_mol": 0.0}
{"conformer": "2", "shape": "C1-C2-C3-O4 -180°; C2-C3-O4-H14 164°; C2-C3-S5-C6 -54°; hydrogen bond O4-H···O7 2.03 Å", "relative_energy_kj_per_mol": 1.4}
{"conformer": "3", "shape": "C1-C2-C3-O4 -28°; C2-C3-O4-H14 168°; C2-C3-S5-C6 -58°; hydrogen bond O4-H···O7 2.08 Å", "relative_energy_kj_per_mol": 12.1}
{"conformer": "4", "shape": "C1-C2-C3-O4 65°; C2-C3-O4-H14 43°; C2-C3-S5-C6 169°", "relative_energy_kj_per_mol": 12.6}
{"conformer": "5", "shape": "C1-C2-C3-O4 56°; C2-C3-O4-H14 75°; C2-C3-S5-C6 43°; hydrogen bond O4-H···O7 2.20 Å", "relative_energy_kj_per_mol": 14.1}